Dissociation curves, computed (gas phase, molecules kept rigid in the shapes that they have in contact, zero with the same shapes far apart, from a machine-learned potential, ±0.4 kJ/mol):

CC=S and Nc1ccccc1, S···H:

distance (Å): energy (kJ/mol)
- 2.31: -12
- 2.51: -20
- 2.71: -22
- 2.91: -21
- 3.11: -19
- 3.41: -15
- 3.71: -11
- 4.21: -7
- 4.71: -5
- 5.71: -2
- 6.71: -1
- 8.71: 0

FCCCl and CC=O, F···C:

- 2.51: -11
- 2.71: -20
- 2.91: -22
- 3.11: -21
- 3.31: -18
- 3.61: -15
- 3.91: -11
- 4.41: -8
- 4.91: -5
- 5.91: -3
- 6.91: -2
- 8.91: -1

NC/C=C/S and C=O, S···C:

- 3.19: -9
- 3.39: -17
- 3.59: -18
- 3.79: -17
- 3.99: -15
- 4.29: -12
- 4.59: -9
- 5.09: -6
- 5.59: -4
- 6.59: -2
- 7.59: -1
- 9.59: 0

OC/C=C/S and CC(=O)O, O···H:

- 1.35: -9
- 1.55: -39
- 1.75: -45
- 1.95: -42
- 2.15: -36
- 2.45: -27
- 2.75: -19
- 3.25: -11
- 3.75: -7
- 4.75: -3
- 5.75: -1
- 7.75: -1

SCCCBr and F, S···H:

- 1.82: -8
- 2.02: -23
- 2.22: -26
- 2.42: -24
- 2.62: -21
- 2.92: -15
- 3.22: -11
- 3.72: -6
- 4.22: -3
- 5.22: -1
- 6.22: 0
- 8.22: 0

C=CN(C)CF and Oc1ccccc1, F···H:

- 1.52: -10
- 1.72: -27
- 1.92: -31
- 2.12: -29
- 2.32: -25
- 2.62: -19
- 2.92: -14
- 3.42: -9
- 3.92: -6
- 4.92: -3
- 5.92: -1
- 7.92: 0